# Isomers, calculated (isolated molecules, 298.15 K)

## C12H13N (±0.2 kcal/mol)

isomer: ΔH relative to the lowest isomer listed (kcal/mol)
- CC#CC/C(=N/C)c1ccccc1: 0.9
- CC#CC/C(=N\C)c1ccccc1: 0.0

## C16H19N3O2S (±0.3 kcal/mol)

- O=S(=O)(c1nccc2ccccc12)[C@H]1CCN[C@@H]2NCC[C@@H]21: 1.2
- O=S(=O)(c1nccc2ccccc12)[C@H]1CCN[C@H]2NCC[C@@H]21: 2.1
- O=S(=O)(c1nccc2ccccc12)[C@H]1CCN[C@H]2NCC[C@H]21: 0.0
- O=S(=O)(c1nccc2ccccc12)[C@H]1CCN[C@@H]2NCC[C@H]21: 6.1

## C5H10O4S (±0.2 kcal/mol)

- CSC[C@H](O)[C@H](O)C(=O)O: 0.3
- CSC[C@H](O)[C@@H](O)C(=O)O: 0.0

## C6H12O5 (±0.5 kcal/mol)

- COC(O)(CCC(=O)O)OC: 4.2
- COC(O)(COC(C)=O)OC: 14.1
- COCCC(O)(O)OC(C)=O: 2.4
- COC(=O)C(O)(O)CCCO: 6.5
- COC[C@](O)(CC(=O)O)OC: 13.7
- COC(=O)CC(O)(O)CCO: 0.0
- COC(=O)CC(O)(OC)OC: 14.8
- COCCC(O)(O)C(=O)OC: 15.4